Calculated positions (pm) and forces (nN, ±0.014), one bond to hydrogen stretched or pressed. Atoms in the order of the SMILES, hydrogens last

molecule                        bond     relaxed length (pm)  length (pm)  force on H, away from its neighbour (nN)  energy above the relaxed shape (zJ)
CC#C[C@H]1CC[C@H](C#N)C1=O      C6–H18   109.1                120.1        -4.193                                    25
CP(C)/C=C/[C@H]1C[C@H]1c1cccs1  C11–H27  107.9                94.9         10.832                                    62
N#CC=C(C1CC1)C1CC1              C9–H18   107.8                94.9         10.781                                    62
O=Cc1cccc2ccccc12               C11–H20  107.6                129.2        -6.948                                    91

CC#C[C@H]1CC[C@H](C#N)C1=O

Positions:
C1 -217.5 301.8 168.2
C2 -145.3 181.6 127.9
C3 -84.7 82.6 95.2
C4 -11.3 -35.3 52.6
C5 -71.2 -112.9 -65.2
C6 47.1 -192.9 -120.1
C7 161.8 -91.4 -116.6
C8 295.6 -148.7 -116.0
N9 400.2 -197.7 -115.2
C10 132.5 -4.7 7.8
O11 208.9 72.0 58.4
H12 -246.9 295.7 272.9
H13 -307.3 314.9 108.1
H14 -154.8 389.8 155.5
H15 0.4 -103.9 137.4
H16 -107.3 -42.4 -140.1
H17 -154.5 -175.8 -35.1
H18 73.0 -284.8 -47.3
H19 29.9 -232.6 -219.8
H20 153.5 -23.6 -202.0

Forces:
C1 0.027 0.015 0.019
C2 0.004 -0.014 -0.015
C3 -0.029 0.048 0.013
C4 0.009 -0.014 0.026
C5 0.079 -0.174 0.134
C6 0.770 -2.832 2.294
C7 0.044 -0.122 0.096
C8 -0.134 0.078 -0.010
N9 0.123 -0.059 0.008
C10 -0.013 -0.056 -0.024
O11 0.017 0.038 0.020
H12 -0.001 -0.005 -0.019
H13 -0.015 -0.005 -0.001
H14 -0.003 -0.007 0.004
H15 -0.003 0.000 -0.023
H16 0.006 0.027 -0.058
H17 -0.004 0.010 -0.005
H18 -0.891 3.207 -2.550
H19 0.034 -0.124 0.111
H20 -0.020 -0.013 -0.020

CP(C)/C=C/[C@H]1C[C@H]1c1cccs1

Positions:
C1 26.9 -413.1 -58.8
P2 -35.4 -248.2 -111.3
C3 -215.6 -284.3 -102.6
C4 -16.7 -158.5 44.8
C5 41.3 -38.0 49.9
C6 57.6 41.6 172.4
C7 179.5 129.3 187.6
C8 46.2 193.5 165.0
C9 16.6 259.9 36.4
C10 102.9 315.0 -54.3
C11 37.2 368.5 -168.6
C12 -98.2 353.1 -162.7
S13 -146.0 272.9 -19.1
H14 134.9 -409.1 -45.9
H15 -19.0 -446.2 34.5
H16 4.7 -486.2 -136.7
H17 -271.8 -192.0 -116.2
H18 -243.4 -329.2 -7.1
H19 -242.6 -352.8 -182.9
H20 -55.0 -203.2 136.6
H21 78.6 6.4 -42.0
H22 18.6 -3.5 262.7
H23 224.1 137.8 285.5
H24 249.2 129.0 105.1
H25 0.1 238.7 251.8
H26 209.8 317.8 -39.0
H27 82.0 410.6 -240.9
H28 -172.0 384.3 -234.5

Forces:
C1 -0.034 -0.052 -0.014
P2 -0.014 0.010 0.009
C3 -0.004 0.009 -0.008
C4 0.008 0.026 0.019
C5 -0.003 0.001 -0.022
C6 0.011 -0.012 -0.014
C7 0.013 0.004 -0.015
C8 0.004 0.001 -0.018
C9 0.030 -0.027 0.061
C10 -0.129 -0.016 0.034
C11 -4.928 -4.675 8.034
C12 -0.015 -0.088 0.178
S13 -0.032 -0.006 -0.025
H14 0.029 0.008 0.007
H15 0.006 0.012 -0.013
H16 0.007 0.012 0.018
H17 0.016 -0.010 -0.004
H18 -0.004 0.006 0.014
H19 -0.002 -0.006 -0.005
H20 -0.001 -0.001 -0.017
H21 -0.015 -0.013 0.016
H22 -0.002 -0.002 0.017
H23 -0.004 -0.005 -0.005
H24 -0.009 0.004 0.007
H25 -0.011 0.008 0.024
H26 -0.023 0.000 -0.005
H27 5.113 4.804 -8.253
H28 -0.006 0.009 -0.019

N#CC=C(C1CC1)C1CC1

Positions:
N1 206.9 -264.3 168.0
C2 125.4 -183.6 151.6
C3 21.8 -86.3 137.8
C4 0.1 -14.1 26.5
C5 85.5 -18.2 -94.8
C6 177.7 98.4 -122.4
C7 234.2 -37.1 -91.0
C8 -117.6 75.4 14.0
C9 -236.2 68.6 105.1
C10 -247.9 15.9 -34.9
H11 -42.3 -74.9 223.9
H12 34.1 -56.6 -181.9
H13 183.3 135.4 -223.6
H14 185.8 173.6 -45.3
H15 281.6 -50.1 4.9
H16 278.6 -94.1 -171.1
H17 -93.8 172.7 -26.9
H18 -279.6 150.5 125.5
H19 -236.0 -3.5 185.4
H20 -305.4 72.3 -106.8
H21 -250.4 -91.3 -47.1

Forces:
N1 0.045 -0.042 0.001
C2 -0.053 0.038 0.003
C3 0.016 0.016 -0.045
C4 0.008 -0.014 -0.012
C5 0.045 0.017 0.054
C6 -0.017 -0.001 -0.001
C7 0.013 -0.034 -0.014
C8 0.035 -0.126 -0.034
C9 4.748 -9.084 -2.137
C10 0.042 -0.033 -0.030
H11 -0.010 0.008 0.023
H12 -0.014 -0.017 -0.028
H13 0.010 -0.008 0.014
H14 -0.005 0.001 -0.019
H15 -0.010 0.008 -0.006
H16 -0.016 0.030 0.014
H17 -0.012 0.029 0.008
H18 -4.915 9.322 2.275
H19 0.072 -0.104 -0.087
H20 0.010 -0.009 0.035
H21 0.007 0.003 -0.016

O=Cc1cccc2ccccc12

Positions:
O1 -57.6 325.6 68.7
C2 -6.1 279.8 -30.9
C3 18.8 137.3 -61.3
C4 79.9 113.2 -182.5
C5 110.6 -17.5 -224.9
C6 79.0 -123.3 -144.0
C7 16.2 -103.3 -18.4
C8 -15.3 -213.8 64.3
C9 -75.3 -194.8 186.0
C10 -106.4 -64.4 229.4
C11 -77.4 44.9 151.3
C12 -15.1 28.3 25.1
H13 28.2 347.4 -111.4
H14 104.7 197.2 -246.0
H15 158.7 -33.4 -320.3
H16 101.9 -224.5 -174.7
H17 9.2 -313.3 29.7
H18 -98.8 -279.6 248.9
H19 -153.7 -49.9 325.6
H20 -106.0 164.2 191.7

Forces:
O1 0.018 0.245 -0.082
C2 0.001 -0.097 0.008
C3 0.024 0.019 -0.021
C4 -0.030 -0.020 0.059
C5 0.024 0.021 -0.058
C6 0.002 0.013 0.000
C7 -0.023 -0.143 0.072
C8 0.037 0.055 -0.054
C9 -0.002 -0.034 -0.004
C10 -0.073 0.274 0.115
C11 -1.482 5.677 2.154
C12 -0.042 0.372 0.053
H13 -0.001 0.018 -0.006
H14 0.009 0.032 -0.024
H15 -0.021 -0.001 0.032
H16 -0.006 -0.007 0.006
H17 0.003 -0.017 -0.007
H18 -0.006 0.026 -0.007
H19 0.009 -0.034 -0.020
H20 1.563 -6.397 -2.217